# Conformers, computed (gas phase, atoms numbered as in the SMILES, hydrogens last, ±0.1 kcal/mol)

## O=N[C@@H](C[SiH3])C(F)F

{"conformer": "1", "shape": "O1-N2-C3-C4 99°; N2-C3-C4-Si5 -179°; N2-C3-C6-F7 63°", "delta_e_kcal_per_mol": 0.00}
{"conformer": "2", "shape": "O1-N2-C3-C4 99°; N2-C3-C4-Si5 -72°; N2-C3-C6-F7 -178°", "delta_e_kcal_per_mol": 0.06}
{"conformer": "3", "shape": "O1-N2-C3-C4 106°; N2-C3-C4-Si5 44°; N2-C3-C6-F7 66°", "delta_e_kcal_per_mol": 0.58}
{"conformer": "4", "shape": "O1-N2-C3-C4 -129°; N2-C3-C4-Si5 -49°; N2-C3-C6-F7 -74°", "delta_e_kcal_per_mol": 0.75}
{"conformer": "5", "shape": "O1-N2-C3-C4 101°; N2-C3-C4-Si5 -179°; N2-C3-C6-F7 54°", "delta_e_kcal_per_mol": 1.19}

## O=P(O)(O)O/C=C/[C@@H]1CO1

{"conformer": "1", "shape": "O1-P2-O3-H11 30°; O1-P2-O4-H12 26°; O1-P2-O5-C6 43°; P2-O5-C6-C7 157°; C6-C7-C8-C9 73°", "delta_e_kcal_per_mol": 0.00}
{"conformer": "2", "shape": "O1-P2-O3-H11 -23°; O1-P2-O4-H12 -26°; O1-P2-O5-C6 -56°; P2-O5-C6-C7 26°; C6-C7-C8-C9 71°", "delta_e_kcal_per_mol": 0.18}
{"conformer": "3", "shape": "O1-P2-O3-H11 45°; O1-P2-O4-H12 24°; O1-P2-O5-C6 -177°; P2-O5-C6-C7 -173°; C6-C7-C8-C9 72°", "delta_e_kcal_per_mol": 0.88}
{"conformer": "4", "shape": "O1-P2-O3-H11 -43°; O1-P2-O4-H12 -27°; O1-P2-O5-C6 179°; P2-O5-C6-C7 -161°; C6-C7-C8-C9 72°", "delta_e_kcal_per_mol": 0.93}
{"conformer": "5", "shape": "O1-P2-O3-H11 178°; O1-P2-O4-H12 19°; O1-P2-O5-C6 59°; P2-O5-C6-C7 -159°; C6-C7-C8-C9 74°", "delta_e_kcal_per_mol": 1.39}

## C=C/C=C(/C#N)C(=O)c1ccc(OC)cc1

{"conformer": "1", "shape": "C1-C2-C3-C4 179°; C3-C4-C7-O8 39°; C4-C7-C9-C10 -164°; C11-C12-O13-C14 180°", "delta_e_kcal_per_mol": 0.00}
{"conformer": "2", "shape": "C1-C2-C3-C4 178°; C3-C4-C7-O8 40°; C4-C7-C9-C10 19°; C11-C12-O13-C14 -179°", "delta_e_kcal_per_mol": 0.21}

## C/C([SiH3])=C\CN

{"conformer": "1", "shape": "C2-C4-C5-N6 -118°; C4-C5-N6-H16 56°", "delta_e_kcal_per_mol": 0.00}
{"conformer": "2", "shape": "C2-C4-C5-N6 129°; C4-C5-N6-H16 -67°", "delta_e_kcal_per_mol": 0.07}
{"conformer": "3", "shape": "C2-C4-C5-N6 -120°; C4-C5-N6-H16 -56°", "delta_e_kcal_per_mol": 1.25}

## C=C[C@@H](N/C=C/c1ccc(Cl)cc1)[N+](=O)[O-]

{"conformer": "1", "shape": "C1-C2-C3-N4 135°; C2-C3-N4-C5 -177°; C3-N4-C5-C6 7°; C5-C6-C7-C8 -23°; C2-C3-N14-O15 -79°", "delta_e_kcal_per_mol": 0.00}
{"conformer": "2", "shape": "C1-C2-C3-N4 14°; C2-C3-N4-C5 -169°; C3-N4-C5-C6 -140°; C5-C6-C7-C8 24°; C2-C3-N14-O15 80°", "delta_e_kcal_per_mol": 0.44}
{"conformer": "3", "shape": "C1-C2-C3-N4 -119°; C2-C3-N4-C5 -170°; C3-N4-C5-C6 -153°; C5-C6-C7-C8 160°; C2-C3-N14-O15 -88°", "delta_e_kcal_per_mol": 1.25}
{"conformer": "4", "shape": "C1-C2-C3-N4 4°; C2-C3-N4-C5 -98°; C3-N4-C5-C6 23°; C5-C6-C7-C8 -157°; C2-C3-N14-O15 61°", "delta_e_kcal_per_mol": 2.68}

## C=C[C@@H](N/C=C\c1ccc(Cl)cc1)[N+](=O)[O-]

{"conformer": "1", "shape": "C1-C2-C3-N4 14°; C2-C3-N4-C5 -170°; C3-N4-C5-C6 -151°; C5-C6-C7-C8 141°; C2-C3-N14-O15 78°", "delta_e_kcal_per_mol": 0.00}
{"conformer": "2", "shape": "C1-C2-C3-N4 135°; C2-C3-N4-C5 -172°; C3-N4-C5-C6 -150°; C5-C6-C7-C8 46°; C2-C3-N14-O15 95°", "delta_e_kcal_per_mol": 0.25}
{"conformer": "3", "shape": "C1-C2-C3-N4 134°; C2-C3-N4-C5 -176°; C3-N4-C5-C6 -153°; C5-C6-C7-C8 142°; C2-C3-N14-O15 -79°", "delta_e_kcal_per_mol": 0.68}
{"conformer": "4", "shape": "C1-C2-C3-N4 13°; C2-C3-N4-C5 -169°; C3-N4-C5-C6 55°; C5-C6-C7-C8 30°; C2-C3-N14-O15 73°", "delta_e_kcal_per_mol": 1.28}
{"conformer": "5", "shape": "C1-C2-C3-N4 8°; C2-C3-N4-C5 -90°; C3-N4-C5-C6 154°; C5-C6-C7-C8 35°; C2-C3-N14-O15 79°", "delta_e_kcal_per_mol": 2.31}